## Computed geometry and vibrations (isolated molecules, Å, at the energy minimum)

### COC(=O)[C@H](F)CCF, C5H8F2O2

Frequencies (harmonic, cm-1): 38, 55, 110, 124, 147, 202, 235, 274, 338, 392, 455, 544, 684, 766, 817, 926, 959, 1018, 1040, 1095, 1126, 1162, 1186, 1219, 1240, 1260, 1276, 1345, 1400, 1412, 1432, 1469, 1481, 1497, 1509, 1525, 1828, 3057, 3070, 3075, 3095, 3118, 3135, 3153, 3186
Zero-point energy: 83.6 kcal/mol
Entropy at 298.15 K (vibrations below 60 cm^-1 counted as 60): 413.6 J/(mol K)
Rotational constants (GHz): 2.884, 0.889, 0.748

17
C5H8F2O2
C 0.39 -1.29 -0.15
H -1.81 3.09 0.32
H 1.22 -3.25 0.16
O -0.73 1.56 -1.54
F 1.58 0.20 -1.54
H 1.47 0.47 0.44
H -2.83 1.68 0.02
O -0.91 1.26 0.69
C 1.55 -2.22 0.03
F 2.25 -1.86 1.18
H -0.25 -1.32 0.73
C 0.84 0.14 -0.38
C -0.34 1.08 -0.51
H -0.20 -1.61 -1.01
H 2.25 -2.17 -0.80
C -2.07 2.10 0.67
H -2.42 2.14 1.70

### C=C[C@H](OC#N)c1ccc(Cl)cc1, C10H8ClNO

Frequencies (harmonic, cm-1): 32, 43, 76, 91, 134, 184, 199, 250, 291, 338, 388, 415, 447, 506, 526, 567, 603, 614, 641, 732, 741, 841, 845, 861, 902, 961, 968, 988, 1001, 1017, 1037, 1115, 1122, 1125, 1135, 1199, 1225, 1286, 1319, 1323, 1356, 1364, 1443, 1460, 1531, 1624, 1646, 1700, 2299, 3054, 3164, 3178, 3186, 3192, 3216, 3218, 3261
Zero-point energy: 97.2 kcal/mol
Entropy at 298.15 K (vibrations below 60 cm^-1 counted as 60): 459.7 J/(mol K)
Rotational constants (GHz): 1.328, 0.388, 0.329

21
C10H8ClNO
H 1.25 -3.15 -1.14
C 0.66 0.06 -2.65
H -1.40 3.39 0.49
C -0.43 -2.28 -0.21
C 0.09 2.41 1.68
C -0.83 2.48 0.65
C -0.44 -0.96 -0.89
C -0.27 0.21 0.04
H -1.36 -0.84 -1.46
N 0.66 0.98 -3.36
H -1.23 -2.41 0.52
H 0.38 -4.19 0.13
H 1.22 -0.74 1.25
C 0.83 1.26 1.91
O 0.66 -0.97 -1.88
C -1.01 1.38 -0.18
H -1.71 1.43 -1.00
C 0.65 0.16 1.08
H 1.54 1.23 2.72
C 0.45 -3.26 -0.42
Cl 0.31 3.78 2.72